## Tautomers (calculated, gas phase, 298.15 K, from a machine-learned potential, ±0.4 kcal/mol)

tautomer A	tautomer B	ΔH (A to B) (kcal/mol)	ΔG (A to B) (kcal/mol)	B at equilibrium (%)
C=Cc1cnc(N)nc1	C=Cc1cnc(=N)[nH]c1	16.6	16.6	<1
C=Cc1cnc(N)nc1	CC=C1C=NC(=N)N=C1	25.8	25.6	<1